## Calculated reaction energies (isolated molecules, 298.15 K, from a machine-learned potential, ±3 kJ/mol)

reaction	reaction enthalpy (kJ/mol)	Gibbs energy of reaction (kJ/mol)
O=[N+]([O-])c1c[nH]c2cc(Cl)ccc12 + O[N+](=O)[O-] -> O=[N+]([O-])c1cc2c([N+](=O)[O-])c[nH]c2cc1Cl + O	-93	-87
O=[N+]([O-])c1c[nH]c2cc(Cl)ccc12 + ClCl -> O=[N+]([O-])c1c[nH]c2c(Cl)c(Cl)ccc12 + Cl	-117	-114
O=[N+]([O-])c1c[nH]c2cc(Cl)ccc12 + 3 [H][H] -> Nc1c[nH]c2cc(Cl)ccc12 + 2 O	-439	-429
O=[N+]([O-])c1c[nH]c2cc(Cl)ccc12 + ClCl -> O=[N+]([O-])c1c[nH]c2cc(Cl)c(Cl)cc12 + Cl	-109	-107
O=[N+]([O-])c1c[nH]c2cc(Cl)ccc12 + O[N+](=O)[O-] -> O=[N+]([O-])c1c[nH]c2c([N+](=O)[O-])c(Cl)ccc12 + O	-102	-95
O=[N+]([O-])c1c[nH]c2cc(O)ccc12 + O[N+](=O)[O-] -> O=[N+]([O-])c1cc2c([N+](=O)[O-])c[nH]c2cc1O + O	-135	-127
O=[N+]([O-])c1c[nH]c2cc(O)ccc12 + ClCl -> O=[N+]([O-])c1c[nH]c2cc(O)cc(Cl)c12 + Cl	-94	-93
O=[N+]([O-])c1c[nH]c2cc(O)ccc12 + O[N+](=O)[O-] -> O=[N+]([O-])c1c[nH]c2cc(O)cc([N+](=O)[O-])c12 + O	-90	-84
O=[N+]([O-])c1c[nH]c2cc(O)ccc12 + 3 [H][H] -> Nc1c[nH]c2cc(O)ccc12 + 2 O	-434	-424
O=[N+]([O-])c1c[nH]c2cc(O)ccc12 + ClCl -> O=[N+]([O-])c1c[nH]c2cc(O)c(Cl)cc12 + Cl	-125	-123
O=[N+]([O-])c1ccc2c(Br)c[nH]c2c1 + O[N+](=O)[O-] -> O=[N+]([O-])c1ccc2c(Br)c([N+](=O)[O-])[nH]c2c1 + O	-103	-97
O=[N+]([O-])c1ccc2c(Br)c[nH]c2c1 + Cl -> O=[N+]([O-])c1ccc2c(Cl)c[nH]c2c1 + Br	7	7
O=[N+]([O-])c1ccc2c(Br)c[nH]c2c1 + 3 [H][H] -> Nc1ccc2c(Br)c[nH]c2c1 + 2 O	-450	-437
O=[N+]([O-])c1ccc2c(Br)c[nH]c2c1 + ClCl -> O=[N+]([O-])c1cc2[nH]cc(Br)c2cc1Cl + Cl	-88	-86
O=[N+]([O-])c1ccc2c(Br)c[nH]c2c1 + ClCl -> O=[N+]([O-])c1ccc2c(Br)c[nH]c2c1Cl + Cl	-96	-94
O=[N+]([O-])c1ccc2c(Br)c[nH]c2c1 + O[N+](=O)[O-] -> O=[N+]([O-])c1ccc2c(Br)c[nH]c2c1[N+](=O)[O-] + O	-86	-78
O=[N+]([O-])c1ccc2c(Cl)c[nH]c2c1 + O[N+](=O)[O-] -> O=[N+]([O-])c1ccc2c(Cl)c[nH]c2c1[N+](=O)[O-] + O	-86	-78
O=[N+]([O-])c1ccc2c(Cl)c[nH]c2c1 + ClCl -> O=[N+]([O-])c1cc(Cl)c2c(Cl)c[nH]c2c1 + Cl	-109	-107
O=[N+]([O-])c1ccc2c(Cl)c[nH]c2c1 + O[N+](=O)[O-] -> O=[N+]([O-])c1ccc2c(Cl)c([N+](=O)[O-])[nH]c2c1 + O	-103	-97
O=[N+]([O-])c1ccc2c(Cl)c[nH]c2c1 + ClCl -> O=[N+]([O-])c1cc2[nH]cc(Cl)c2cc1Cl + Cl	-88	-87
O=[N+]([O-])c1ccc2c(Cl)c[nH]c2c1 + 3 [H][H] -> Nc1ccc2c(Cl)c[nH]c2c1 + 2 O	-450	-437
O=[N+]([O-])c1ccc2c(S)c[nH]c2c1 + ClCl -> O=[N+]([O-])c1cc(Cl)c2c(S)c[nH]c2c1 + Cl	-106	-104
O=[N+]([O-])c1ccc2c(S)c[nH]c2c1 + 3 [H][H] -> Nc1ccc2c(S)c[nH]c2c1 + 2 O	-449	-436
O=[N+]([O-])c1ccc2c(S)c[nH]c2c1 + O[N+](=O)[O-] -> O=[N+]([O-])c1ccc2c(S)c([N+](=O)[O-])[nH]c2c1 + O	-116	-109
O=[N+]([O-])c1ccc2c(S)c[nH]c2c1 + O[N+](=O)[O-] -> O=[N+]([O-])c1cc([N+](=O)[O-])c2c(S)c[nH]c2c1 + O	-101	-94
O=[N+]([O-])c1ccc2cc[nH]c2c1 + O[N+](=O)[O-] -> O=[N+]([O-])c1ccc2cc[nH]c2c1[N+](=O)[O-] + O	-88	-81
O=[N+]([O-])c1ccc2cc[nH]c2c1 + 3 [H][H] -> Nc1ccc2cc[nH]c2c1 + 2 O	-445	-432
O=[N+]([O-])c1ccc2cc[nH]c2c1 + ClCl -> O=[N+]([O-])c1cc(Cl)c2cc[nH]c2c1 + Cl	-121	-119
O=[N+]([O-])c1ccc2cc[nH]c2c1 + O[N+](=O)[O-] -> O=[N+]([O-])c1ccc2c([N+](=O)[O-])c[nH]c2c1 + O	-121	-114
O=[N+]([O-])c1ccc2cc[nH]c2c1 + ClCl -> O=[N+]([O-])c1ccc2c(Cl)c[nH]c2c1 + Cl	-111	-109